## Electron affinities of radicals (calculated, isolated molecules, 298.15 K, from a machine-learned potential, ±0.5 kcal/mol)

| radical | anion | electron affinity (kcal/mol) |
| --- | --- | --- |
| O=[N+]([O-])C1CC[N]C1 | O=[N+]([O-])C1CC[N-]C1 | 32.7 |
| [O]C1CCN(C=O)C1 | O=CN1CCC([O-])C1 | 57.8 |